## Reaction energies (computed, isolated molecules, 298.15 K, machine-learned potential, ±4 kJ/mol)

{"reaction": "C=Cc1ccc2cc(C(=O)O)oc2c1 + O[N+](=O)[O-] ⇌ C=Cc1cc2oc(C(=O)O)cc2cc1[N+](=O)[O-] + O", "delta_h_kj_per_mol": -105, "delta_g_kj_per_mol": -99}